**Effects of one substituent, computed (isolated molecules, 298.15 K, ±0.6 kcal/mol)**

**Bond dissociation enthalpy**

substituent: molecule; product; bond dissociation enthalpy (kcal/mol)
- phenyl: CC(=O)CC(C)(C)c1ccccc1; C[C](CC(C)=O)c1ccccc1 + [CH3]; 75.0
- ethynyl: C#CC(C)(C)CC(C)=O; C#C[C](C)CC(C)=O + [CH3]; 75.4
- carboxy: CC(=O)CC(C)(C)C(=O)O; C[C](CC(C)=O)C(=O)O + [CH3]; 80.3
- carbamoyl: CC(=O)CC(C)(C)C(N)=O; C[C](CC(C)=O)C(N)=O + [CH3]; 80.7
- cyclopropyl: CC(=O)CC(C)(C)C1CC1; C[C](CC(C)=O)C1CC1 + [CH3]; 83.5
- isopropyl: CC(=O)CC(C)(C)C(C)C; C[C](CC(C)=O)C(C)C + [CH3]; 85.0
- aminomethyl: CC(=O)CC(C)(C)CN; C[C](CN)CC(C)=O + [CH3]; 87.2
- trifluoromethyl: CC(=O)CC(C)(C)C(F)(F)F; C[C](CC(C)=O)C(F)(F)F + [CH3]; 88.4

substituent: molecule; product; bond dissociation enthalpy (kcal/mol)
- trimethylsilyl: COC(C[Si](C)(C)C)(OC)N(C)C; [CH3] + COC([O])(C[Si](C)(C)C)N(C)C; 78.4
- cyclobutyl: COC(CC1CCC1)(OC)N(C)C; [CH3] + COC([O])(CC1CCC1)N(C)C; 78.8
- vinyl: C=CCC(OC)(OC)N(C)C; C=CCC([O])(OC)N(C)C + [CH3]; 79.2
- nitro: COC(C[N+](=O)[O-])(OC)N(C)C; [CH3] + COC([O])(C[N+](=O)[O-])N(C)C; 79.3
- trifluoromethoxy: COC(COC(F)(F)F)(OC)N(C)C; [CH3] + COC([O])(COC(F)(F)F)N(C)C; 80.7
- H: COC(C)(OC)N(C)C; [CH3] + COC(C)([O])N(C)C; 81.1

**Hydrogenation of the C=O bond with [H][H]**

substituent: molecule; product; reaction enthalpy (kcal/mol)
- carbamoyl: NC(=O)c1cccc(C(=O)CO)c1; NC(=O)c1cccc(C(O)CO)c1; -12.9
- methoxycarbonyl: COC(=O)c1cccc(C(=O)CO)c1; COC(=O)c1cccc(C(O)CO)c1; -12.8
- H: O=C(CO)c1ccccc1; OCC(O)c1ccccc1; -12.6
- benzyl: O=C(CO)c1cccc(Cc2ccccc2)c1; OCC(O)c1cccc(Cc2ccccc2)c1; -12.4
- tert-butyl: CC(C)(C)c1cccc(C(=O)CO)c1; CC(C)(C)c1cccc(C(O)CO)c1; -12.3
- methylthio: CSc1cccc(C(=O)CO)c1; CSc1cccc(C(O)CO)c1; -12.2
- aminomethyl: NCc1cccc(C(=O)CO)c1; NCc1cccc(C(O)CO)c1; -12.1
- cyclopropyl: O=C(CO)c1cccc(C2CC2)c1; OCC(O)c1cccc(C2CC2)c1; -11.2